**Calculated bond lengths and angles (isolated molecules, atoms numbered as in the SMILES, hydrogens last)**

C[S@@](=O)[C@@](N)(O)CC1CCC1:

| bond | length (Å) |
| --- | --- |
| C1-S2 | 1.792 |
| S2=O3 | 1.499 |
| S2-C4 | 1.865 |
| C4-N5 | 1.439 |
| C4-O6 | 1.403 |
| C4-C7 | 1.516 |
| C7-C8 | 1.515 |
| C8-C9 | 1.544 |
| C9-C10 | 1.543 |
| C10-C11 | 1.544 |
| C11-C8 | 1.549 |

| angle | value (degrees) |
| --- | --- |
| C1-S2-O3 | 105.3 |
| C1-S2-C4 | 98.4 |
| O3-S2-C4 | 99.9 |
| S2-C4-N5 | 102.0 |
| S2-C4-O6 | 105.9 |
| S2-C4-C7 | 115.2 |
| N5-C4-O6 | 114.3 |
| N5-C4-C7 | 111.3 |
| O6-C4-C7 | 108.1 |
| C4-C7-C8 | 115.7 |
| C7-C8-C9 | 117.8 |
| C7-C8-C11 | 121.2 |
| C9-C8-C11 | 87.7 |
| C8-C9-C10 | 88.1 |

C[S@@](=O)[C@](N)(O)CC1CCC1:

| bond | length (Å) |
| --- | --- |
| C1-S2 | 1.793 |
| S2=O3 | 1.498 |
| S2-C4 | 1.872 |
| C4-N5 | 1.426 |
| C4-O6 | 1.400 |
| C4-C7 | 1.524 |
| C7-C8 | 1.516 |
| C8-C9 | 1.551 |
| C9-C10 | 1.543 |
| C10-C11 | 1.543 |
| C11-C8 | 1.545 |

| angle | value (degrees) |
| --- | --- |
| C1-S2-O3 | 105.5 |
| C1-S2-C4 | 98.1 |
| O3-S2-C4 | 101.6 |
| S2-C4-N5 | 109.3 |
| S2-C4-O6 | 104.9 |
| S2-C4-C7 | 105.4 |
| N5-C4-O6 | 112.4 |
| N5-C4-C7 | 112.1 |
| O6-C4-C7 | 112.3 |
| C4-C7-C8 | 113.8 |
| C7-C8-C9 | 120.6 |
| C7-C8-C11 | 117.3 |
| C9-C8-C11 | 87.7 |
| C8-C9-C10 | 88.2 |

C[S@@](=O)[C@@](N)(O)CCF:

| bond | length (Å) |
| --- | --- |
| C1-S2 | 1.793 |
| S2=O3 | 1.502 |
| S2-C4 | 1.901 |
| C4-N5 | 1.444 |
| C4-O6 | 1.380 |
| C4-C7 | 1.516 |
| C7-C8 | 1.505 |
| C8-F9 | 1.397 |

| angle | value (degrees) |
| --- | --- |
| C1-S2-O3 | 105.2 |
| C1-S2-C4 | 100.1 |
| O3-S2-C4 | 98.8 |
| S2-C4-N5 | 106.9 |
| S2-C4-O6 | 103.8 |
| S2-C4-C7 | 115.2 |
| N5-C4-O6 | 110.4 |
| N5-C4-C7 | 111.4 |
| O6-C4-C7 | 108.8 |
| C4-C7-C8 | 115.0 |
| C7-C8-F9 | 109.7 |

C[S@@](=O)[C@@](N)(O)CCO:

| bond | length (Å) |
| --- | --- |
| C1-S2 | 1.791 |
| S2=O3 | 1.492 |
| S2-C4 | 1.875 |
| C4-N5 | 1.434 |
| C4-O6 | 1.394 |
| C4-C7 | 1.525 |
| C7-C8 | 1.512 |
| C8-O9 | 1.435 |

| angle | value (degrees) |
| --- | --- |
| C1-S2-O3 | 106.6 |
| C1-S2-C4 | 97.5 |
| O3-S2-C4 | 103.5 |
| S2-C4-N5 | 110.9 |
| S2-C4-O6 | 105.9 |
| S2-C4-C7 | 104.6 |
| N5-C4-O6 | 111.3 |
| N5-C4-C7 | 110.4 |
| O6-C4-C7 | 113.4 |
| C4-C7-C8 | 112.7 |
| C7-C8-O9 | 107.5 |